Conformers of C=C(/C=C/c1ccco1)[S@](C)=O (computed, gas phase, atoms numbered as in the SMILES, hydrogens last, machine-learned potential, ±0.1 kcal/mol)

| conformer | shape | relative energy (kcal/mol) |
| --- | --- | --- |
| 1 | C1-C2-C3-C4 169°; C3-C4-C5-C6 178°; C1-C2-S10-C11 107° | 0.00 |
| 2 | C1-C2-C3-C4 -37°; C3-C4-C5-C6 178°; C1-C2-S10-C11 114° | 1.23 |
| 3 | C1-C2-C3-C4 -171°; C3-C4-C5-C6 -179°; C1-C2-S10-C11 -108° | 1.27 |
| 4 | C1-C2-C3-C4 171°; C3-C4-C5-C6 1°; C1-C2-S10-C11 107° | 1.42 |
| 5 | C1-C2-C3-C4 30°; C3-C4-C5-C6 -177°; C1-C2-S10-C11 111° | 2.26 |